**Calculated geometry and vibrations (gas phase, Å, at the energy minimum)**

**CCN(C)[C@@H](CCC(F)(F)F)CO[C@H]1CCC[C@@H]2CCS[C@H]2CC1, C18H32F3NOS**

56
C18H32F3NOS
C -0.937 3.760 -3.910
C -0.798 2.732 -2.800
N -0.390 3.334 -1.536
C 1.001 3.749 -1.553
C -0.713 2.531 -0.354
C -2.204 2.583 -0.025
C -2.787 3.989 0.055
C -2.340 4.783 1.250
F -2.992 5.953 1.319
F -1.030 5.076 1.225
F -2.570 4.139 2.403
C -0.239 1.084 -0.446
O -0.438 0.474 0.810
C 0.078 -0.853 0.862
C 1.605 -0.866 1.003
C 2.318 -1.676 -0.078
C 1.737 -3.059 -0.379
C 1.547 -4.010 0.809
C 1.703 -5.456 0.338
C 1.374 -6.371 1.504
S 0.003 -5.558 2.374
C 0.171 -3.952 1.500
C -0.069 -2.846 2.532
C -0.645 -1.526 2.018
H -1.330 3.288 -4.811
H 0.019 4.212 -4.168
H -1.618 4.554 -3.606
H -0.098 1.943 -3.117
H -1.765 2.251 -2.649
H 1.242 4.232 -0.608
H 1.703 2.917 -1.711
H 1.162 4.475 -2.347
H -0.169 2.981 0.477
H -2.364 2.050 0.911
H -2.765 2.035 -0.787
H -2.517 4.565 -0.828
H -3.873 3.941 0.119
H -0.801 0.535 -1.214
H 0.821 1.059 -0.728
H -0.200 -1.348 -0.076
H 1.879 -1.243 1.988
H 1.960 0.165 0.970
H 2.313 -1.107 -1.012
H 3.367 -1.792 0.204
H 0.784 -2.968 -0.906
H 2.414 -3.539 -1.089
H 2.312 -3.813 1.571
H 1.002 -5.633 -0.482
H 2.710 -5.637 -0.040
H 2.221 -6.470 2.181
H 1.064 -7.363 1.183
H -0.605 -3.913 0.729
H -0.779 -3.220 3.271
H 0.861 -2.685 3.081
H -1.686 -1.672 1.726
H -0.650 -0.814 2.846

Harmonic vibrations (cm^-1): 14, 16, 24, 26, 32, 56, 64, 69, 71, 90, 127, 146, 158, 173, 178, 208, 216, 232, 242, 247, 254, 269, 282, 316, 326, 346, 361, 363, 381, 417, 422, 440, 468, 489, 505, 510, 519, 537, 541, 549, 580, 599, 647, 716, 741, 745, 771, 810, 814, 818, 840, 853, 868, 885, 912, 922, 923, 950, 975, 996, 1004, 1015, 1026, 1040, 1050, 1068, 1072, 1084, 1092, 1102, 1114, 1119, 1123, 1128, 1137, 1144, 1146, 1157, 1168, 1171, 1172, 1185, 1213, 1216, 1222, 1234, 1248, 1268, 1273, 1278, 1290, 1296, 1299, 1303, 1304, 1326, 1328, 1344, 1348, 1353, 1362, 1368, 1375, 1384, 1393, 1394, 1399, 1404, 1410, 1416, 1419, 1421, 1426, 1446, 1463, 1481, 1482, 1485, 1491, 1492, 1494, 1494, 1502, 1503, 1506, 1511, 1511, 1517, 1520, 1526, 2932, 2943, 2973, 2992, 3001, 3013, 3017, 3020, 3027, 3033, 3033, 3042, 3043, 3044, 3050, 3056, 3063, 3069, 3073, 3076, 3077, 3080, 3084, 3085, 3087, 3096, 3110, 3120, 3122, 3125, 3132, 3133
Zero-point energy: 1291.1 kJ/mol
Entropy at 298.15 K (vibrations below 60 cm^-1 counted as 60): 717.7 J/(mol K)
Rotational constants (GHz): 0.400, 0.079, 0.070

**CCN(C)[C@@](O)(CCO)Cn1nnnc1C(C)=O, C10H19N5O3**

37
C10H19N5O3
C -0.177 2.653 1.601
C 0.465 1.297 1.843
N 0.065 0.339 0.809
C -1.198 -0.293 1.152
C 1.087 -0.579 0.302
O 2.304 0.118 0.147
C 1.387 -1.814 1.157
C 2.104 -1.534 2.471
O 3.460 -1.173 2.300
C 0.634 -1.092 -1.084
N 0.190 0.002 -1.935
N 1.016 1.023 -2.186
N 0.352 1.902 -2.871
N -0.906 1.479 -3.078
C -0.999 0.300 -2.484
C -2.231 -0.532 -2.479
C -3.411 0.054 -3.189
O -2.246 -1.614 -1.929
H -1.264 2.583 1.582
H 0.097 3.349 2.394
H 0.152 3.062 0.648
H 1.546 1.401 1.831
H 0.184 0.927 2.837
H -1.955 0.478 1.285
H -1.542 -0.954 0.359
H -1.145 -0.871 2.085
H 2.188 0.774 -0.555
H 0.444 -2.322 1.367
H 2.004 -2.501 0.573
H 1.566 -0.774 3.043
H 2.107 -2.445 3.068
H 3.484 -0.500 1.615
H 1.488 -1.568 -1.560
H -0.185 -1.798 -1.020
H -4.253 -0.623 -3.093
H -3.165 0.216 -4.237
H -3.647 1.031 -2.770

Harmonic vibrations (cm^-1): 18, 30, 42, 54, 78, 93, 96, 117, 151, 177, 198, 212, 222, 232, 256, 283, 290, 306, 341, 349, 402, 410, 426, 450, 490, 495, 509, 520, 562, 569, 643, 660, 704, 726, 742, 774, 811, 875, 890, 943, 958, 974, 1013, 1021, 1032, 1050, 1055, 1092, 1096, 1116, 1118, 1134, 1157, 1158, 1163, 1188, 1234, 1251, 1255, 1294, 1300, 1312, 1345, 1356, 1369, 1386, 1396, 1400, 1407, 1419, 1438, 1462, 1464, 1465, 1471, 1474, 1476, 1498, 1500, 1500, 1511, 1517, 1527, 1528, 1545, 1758, 2968, 2975, 3033, 3040, 3043, 3058, 3087, 3092, 3093, 3102, 3111, 3122, 3131, 3136, 3140, 3176, 3186, 3690, 3800
Zero-point energy: 815.3 kJ/mol
Entropy at 298.15 K (vibrations below 60 cm^-1 counted as 60): 587.4 J/(mol K)
Rotational constants (GHz): 0.688, 0.277, 0.268